# Conformers, computed (isolated molecules, atoms numbered as in the SMILES, hydrogens last, ±0.004 eV)

## N#Cc1ccc(/C=C/OCC(F)F)cc1

{"conformer": "1", "shape": "C5-C6-C7-C8 21°; C7-C8-O9-C10 2°; C8-O9-C10-C11 177°; O9-C10-C11-F12 173°", "delta_e_ev": 0.000}
{"conformer": "2", "shape": "C5-C6-C7-C8 161°; C7-C8-O9-C10 -180°; C8-O9-C10-C11 85°; O9-C10-C11-F12 -69°", "delta_e_ev": 0.045}
{"conformer": "3", "shape": "C5-C6-C7-C8 171°; C7-C8-O9-C10 173°; C8-O9-C10-C11 -83°; O9-C10-C11-F12 -174°", "delta_e_ev": 0.049}
{"conformer": "4", "shape": "C5-C6-C7-C8 -157°; C7-C8-O9-C10 2°; C8-O9-C10-C11 -83°; O9-C10-C11-F12 174°", "delta_e_ev": 0.057}
{"conformer": "5", "shape": "C5-C6-C7-C8 -21°; C7-C8-O9-C10 -1°; C8-O9-C10-C11 -178°; O9-C10-C11-F12 -59°", "delta_e_ev": 0.066}

## CC(=O)c1cc(F)n[nH]1

{"conformer": "1", "shape": "C1-C2-C4-C5 0°", "delta_e_ev": 0.000}
{"conformer": "2", "shape": "C1-C2-C4-C5 180°", "delta_e_ev": 0.141}

## CCO[C@]1(C(=O)O)C[C@H](O)CS1

{"conformer": "1", "shape": "C1-C2-O3-C4 164°; C2-O3-C4-C5 -72°; O3-C4-C5-O6 10°; C4-C5-O7-H18 -180°; C8-C9-O10-H22 -33°; hydrogen bond O10-H···O3 1.99 Å", "delta_e_ev": 0.000}
{"conformer": "2", "shape": "C1-C2-O3-C4 -176°; C2-O3-C4-C5 -70°; O3-C4-C5-O6 6°; C4-C5-O7-H18 179°; C8-C9-O10-H22 -34°; hydrogen bond O10-H···O3 1.99 Å", "delta_e_ev": 0.000}
{"conformer": "3", "shape": "C1-C2-O3-C4 -173°; C2-O3-C4-C5 -57°; O3-C4-C5-O6 111°; C4-C5-O7-H18 178°; C8-C9-O10-H22 -40°; hydrogen bond O10-H···O3 1.99 Å", "delta_e_ev": 0.047}
{"conformer": "4", "shape": "C1-C2-O3-C4 172°; C2-O3-C4-C5 -179°; O3-C4-C5-O6 -161°; C4-C5-O7-H18 -8°; C8-C9-O10-H22 -179°; hydrogen bond O7-H···O3 1.88 Å", "delta_e_ev": 0.083}
{"conformer": "5", "shape": "C1-C2-O3-C4 169°; C2-O3-C4-C5 -178°; O3-C4-C5-O6 -160°; C4-C5-O7-H18 -8°; C8-C9-O10-H22 69°; hydrogen bond O7-H···O3 1.88 Å", "delta_e_ev": 0.120}

## CO[C@H]1[C@@H](S(=O)(=O)c2nnon2)C[C@@H]2CC[C@H]3CC[C@]321

{"conformer": "1", "shape": "C1-O2-C3-C4 137°; C3-C4-S5-O6 -180°; C4-S5-C8-N9 -107°", "delta_e_ev": 0.000}
{"conformer": "2", "shape": "C1-O2-C3-C4 131°; C3-C4-S5-O6 177°; C4-S5-C8-N9 65°", "delta_e_ev": 0.009}
{"conformer": "3", "shape": "C1-O2-C3-C4 131°; C3-C4-S5-O6 -47°; C4-S5-C8-N9 65°", "delta_e_ev": 0.072}
{"conformer": "4", "shape": "C1-O2-C3-C4 103°; C3-C4-S5-O6 -60°; C4-S5-C8-N9 57°", "delta_e_ev": 0.076}
{"conformer": "5", "shape": "C1-O2-C3-C4 156°; C3-C4-S5-O6 45°; C4-S5-C8-N9 -47°", "delta_e_ev": 0.085}